**Isomers, calculated (isolated molecules, 298.15 K)**

**C6H14NO4P (±0.5 kcal/mol)**

isomer: ΔH relative to the lowest isomer listed (kcal/mol)
COP(=O)(OC)OC/C=C\CN: 48.2
COP(=O)(OC)[C@H](C)CC(N)=O: 26.7
NC[C@H]1CCC[C@H]1OP(=O)(O)O: 0.0

**C9H10BrF3O (±0.2 kcal/mol)**

C#C[C@H]1COCC[C@@H](C(F)(F)F)[C@@H]1Br: 3.5
C#C[C@H]1COCC[C@H](C(F)(F)F)[C@H]1Br: 2.5
C#C[C@H]1COCC[C@H](C(F)(F)F)[C@@H]1Br: 1.9
C#C[C@H]1COCC[C@@H](C(F)(F)F)[C@H]1Br: 0.0

**C11H10BClO3 (±0.3 kcal/mol)**

C=C/C=C(\C(=O)B(O)O)c1ccc(Cl)cc1: 1.0
C=C/C=C(/C(=O)B(O)O)c1ccc(Cl)cc1: 0.0

**C10H11NO2S (±0.2 kcal/mol)**

CC[C@H]1C(=O)NC(=O)[C@H]1c1cccs1: 1.3
CC[C@H]1C(=O)NC(=O)[C@@H]1c1cccs1: 0.0

**C6H9NO2 (±0.19 kcal/mol)**

CC(=O)[C@H]1C[N@@]1[C@H]1CO1: 4.3
CC(=O)[C@H]1C[N@@]1[C@@H]1CO1: 3.6
CC(=O)[C@H]1C[N@]1[C@H]1CO1: 0.1
CC(=O)[C@H]1C[N@]1[C@@H]1CO1: 0.0

**C15H15NO2 (±0.3 kcal/mol)**

C=CO[C@H](/C=C\c1ccco1)c1ccc(N)cc1: 1.5
C=CO[C@H](/C=C/c1ccco1)c1ccc(N)cc1: 0.0

**C9H17NO (±0.2 kcal/mol)**

C=C(C)/C=C\N(C)CCCO: 6.7
C=C(C)/C=C/N(C)CCCO: 0.0

**C9H13NO (±0.2 kcal/mol)**

C=C(C)CC(=O)/N=C\C1CC1: 0.7
C=C(C)CC(=O)/N=C/C1CC1: 0.0